A distorted molecule: computed positions (Å) and forces (eV/Å, ±0.009); atoms in the order of the SMILES, hydrogens last

N#CC=C=Cc1ccc(Cl)cc1

Energy above the relaxed shape: 7.719 eV

atom x y z Fx Fy Fz
N1 3.450 -0.099 3.825 0.127 -0.130 1.129
C2 3.164 0.129 2.737 -0.347 -0.416 -1.379
C3 2.987 0.414 1.340 7.259 6.047 5.491
C4 2.230 0.063 0.473 -10.581 -6.309 -8.014
C5 1.119 -0.775 -0.210 10.940 1.596 2.906
C6 -0.120 -0.440 -0.559 1.261 -1.027 -0.114
C7 -0.833 -1.159 -1.416 -10.894 14.258 11.014
C8 -2.120 -0.605 -1.529 3.006 -12.658 -8.772
C9 -2.624 0.374 -0.977 -6.161 4.187 1.919
Cl10 -4.321 0.638 -1.094 -0.713 0.396 -0.346
C11 -1.963 0.975 -0.029 4.799 0.593 2.164
C12 -0.609 0.522 0.133 -4.237 8.866 7.034
H13 3.698 1.389 1.081 -1.413 -2.393 0.437
H14 1.621 -1.516 -0.779 0.347 -0.983 -0.289
H15 -0.452 -1.681 -1.924 8.427 -13.634 -12.470
H16 -2.630 -1.389 -2.239 -0.241 2.324 1.131
H17 -2.492 1.623 0.572 -0.286 1.628 1.409
H18 -0.038 1.161 1.110 -1.294 -2.344 -3.249

Bond to hydrogen, length, relaxed length, force on H away from its neighbour:
C3–H13 1.234 1.082 -2.796
C5–H14 1.061 1.085 1.006
C7–H15 0.822 1.082 20.270
C8–H16 1.174 1.080 -2.131
C11–H17 1.030 1.080 1.993
C12–H18 1.300 1.082 -4.164